## Computed isomers of C7H12NO3P (gas phase, 298.15 K, ±0.9 kJ/mol)

isomer: enthalpy above the lowest of these (kJ/mol)
C=CO[C@@H](/C=C\[N+](=O)[O-])P(C)C: 10.0
C=CO[C@@H](/C=C/[N+](=O)[O-])P(C)C: 0.0